## Calculated geometry and vibrations (isolated molecules, Å, at the energy minimum)

### Nc1ccc(C[C@@](N)(O)C2CCC2)cc1, C12H18N2O

Harmonic vibrations (cm^-1): 37, 61, 65, 102, 126, 156, 188, 248, 260, 271, 295, 311, 340, 354, 384, 407, 421, 438, 507, 535, 552, 607, 612, 642, 653, 729, 748, 792, 806, 833, 836, 865, 877, 897, 905, 940, 942, 958, 970, 977, 1002, 1014, 1034, 1059, 1082, 1112, 1133, 1144, 1199, 1200, 1202, 1221, 1239, 1253, 1261, 1266, 1274, 1294, 1302, 1308, 1325, 1342, 1358, 1381, 1433, 1472, 1480, 1482, 1490, 1518, 1559, 1631, 1647, 1657, 1675, 3044, 3062, 3063, 3066, 3070, 3099, 3115, 3124, 3136, 3165, 3166, 3180, 3183, 3483, 3565, 3571, 3666, 3812
Zero-point energy: 755.2 kJ/mol
Entropy at 298.15 K (vibrations below 60 cm^-1 counted as 60): 500.0 J/(mol K)
Rotational constants (GHz): 1.154, 0.336, 0.296

33
Nc1ccc(C[C@@](N)(O)C2CCC2)cc1
N -1.7916 3.4188 3.0430
C -1.0912 2.7952 2.0061
C -0.0809 1.8727 2.2828
C 0.5692 1.2098 1.2512
C 0.2367 1.4346 -0.0855
C 0.9172 0.6873 -1.1983
C 0.2569 -0.6444 -1.5919
N -1.0967 -0.3852 -2.0609
O 0.9773 -1.2056 -2.6772
C 0.3120 -1.6564 -0.4607
C 1.6748 -2.2396 -0.0226
C 0.9696 -3.5976 0.1833
C -0.1683 -3.1005 -0.7365
C -0.7667 2.3676 -0.3504
C -1.4257 3.0365 0.6735
H -1.2721 3.4952 3.9015
H -2.2009 4.3025 2.7887
H 0.1957 1.6758 3.3108
H 1.3554 0.5050 1.4912
H 1.9499 0.4612 -0.9300
H 0.9400 1.3051 -2.0981
H -1.5824 -1.2674 -2.1774
H -1.6084 0.1518 -1.3707
H 0.6978 -0.7128 -3.4541
H -0.2187 -1.2422 0.3984
H 2.1720 -1.7883 0.8346
H 2.3604 -2.2730 -0.8673
H 1.5040 -4.4962 -0.1153
H 0.6240 -3.7122 1.2095
H -1.1899 -3.3589 -0.4641
H 0.0186 -3.3703 -1.7746
H -1.0349 2.5789 -1.3781
H -2.2032 3.7527 0.4392

### [SiH3]/C=C\c1cccc(Br)c1, C8H9BrSi

Harmonic vibrations (cm^-1): 42, 67, 136, 159, 182, 211, 284, 317, 355, 433, 450, 512, 593, 645, 659, 681, 703, 755, 768, 811, 886, 914, 926, 945, 961, 974, 994, 1011, 1013, 1094, 1116, 1175, 1185, 1243, 1297, 1334, 1400, 1451, 1506, 1605, 1633, 1647, 2238, 2254, 2263, 3121, 3142, 3183, 3196, 3200, 3217
Zero-point energy: 364.2 kJ/mol
Entropy at 298.15 K (vibrations below 60 cm^-1 counted as 60): 428.3 J/(mol K)
Rotational constants (GHz): 1.118, 0.493, 0.357

19
[SiH3]/C=C\c1cccc(Br)c1
Si -0.6589 0.1599 -2.7858
C 1.0867 -0.0433 -2.1676
C 1.5123 -0.1896 -0.9009
C 0.6865 -0.1089 0.3131
C 0.9688 -0.9479 1.3950
C 0.1863 -0.9144 2.5407
C -0.8813 -0.0276 2.6403
C -1.1392 0.8229 1.5744
Br -2.5592 2.0621 1.7008
C -0.3713 0.7975 0.4196
H -1.0425 1.5844 -2.8775
H -1.6180 -0.5298 -1.9038
H -0.7235 -0.4213 -4.1408
H 1.8537 -0.1299 -2.9317
H 2.5597 -0.4156 -0.7233
H 1.7993 -1.6378 1.3259
H 0.4056 -1.5779 3.3649
H -1.4916 0.0131 3.5297
H -0.5734 1.5041 -0.3730